**Computed heats of reaction (isolated molecules, 298.15 K, ±2 to 5 kJ/mol)**

reaction: type; ΔH (kJ/mol); Gibbs energy of reaction (kJ/mol)
NC1CCN(C(=O)CO)CC1 + C (methane) → CCO (ethanol) + NC1CCN(C=O)CC1: exchange of groups with methane; 34.7; 23.3
NC1CCN(C(=O)CO)CC1 + ClCl (chlorine) → NC1CCN(C(=O)CO)CC1Cl + Cl (hydrogen chloride): chlorination of a saturated carbon; -130.5; -127.1
O=CC1CCCC(S)N1 + OO (hydrogen peroxide) → O=C(O)C1CCCC(S)N1 + O (water): oxidation of the C(=O)-H group with hydrogen peroxide; -367.7; -361.7
O=CC1CCCC(S)N1 + ClCl (chlorine) → O=CC1NC(S)CCC1Cl + Cl (hydrogen chloride): chlorination of a saturated carbon; -119.3; -116.4
C=CCc1ccc(CC(C)=O)s1 + NO (hydroxylamine) → C=CCc1ccc(CC(C)=NO)s1 + O (water): oxime formation; -46.3; -39.3
C=CCc1ccc(CC(C)=O)s1 + C=CC=C (1,3-butadiene) → CC(=O)Cc1ccc(CC2CC=CCC2)s1: Diels-Alder reaction with 1,3-butadiene; -170.8; -106.4
CC(=O)NCC=CCC(C)(C)C + Cl (hydrogen chloride) → CC(=O)NCCC(Cl)CC(C)(C)C: addition of hydrogen chloride to the C=C bond; -63.2; -15.7
CC(=O)NCC=CCC(C)(C)C + ClCl (chlorine) → CC(=O)NC(Cl)C=CCC(C)(C)C + Cl (hydrogen chloride): chlorination of a saturated carbon; -128.7; -126.4
O=C(O)c1c(N=Cc2cnc[nH]2)cc(Cl)cc1C(F)(F)F + O[N+](=O)[O-] (nitric acid) → O=C(O)c1c(C(F)(F)F)cc(Cl)c([N+](=O)[O-])c1N=Cc1cnc[nH]1 + O (water): nitration of the aromatic ring with nitric acid; -85.4; -79.0
O=C(O)c1c(N=Cc2cnc[nH]2)cc(Cl)cc1C(F)(F)F → FC(F)(F)c1cc(Cl)cc(N=Cc2cnc[nH]2)c1 + O=C=O (carbon dioxide): loss of carbon dioxide; -51.1; -97.0
C=CC(=C)C(=O)O → C=CC=C (1,3-butadiene) + O=C=O (carbon dioxide): loss of carbon dioxide; -30.5; -73.7
C=CC(=C)C(=O)O + C (methane) → C=CC=C (1,3-butadiene) + CC(=O)O (acetic acid): exchange of groups with methane; 7.5; -2.2